Calculated geometry (gas phase, Å, at the energy minimum)

C=C[C@H]1CC[C@H](C)CC1, C9H16

Rotational constants (GHz): 3.983, 0.890, 0.784

25
C=C[C@H]1CC[C@H](C)CC1 C9H16
H 0.0636 -1.2014 -1.5689
H 1.0962 -1.1342 1.3052
C -0.0831 -1.2869 -0.4869
C 0.5659 1.4238 0.4139
H 1.8499 0.5932 -1.0749
H 2.8262 0.6323 1.8169
H -1.3892 -0.4631 1.0013
H -4.4934 -1.1791 -0.8504
C -1.1981 -0.3247 -0.0688
H -0.6266 1.2834 -1.3720
H -0.3936 -2.3144 -0.2903
C 1.2262 -0.9769 0.2286
C 1.6762 0.4628 -0.0001
H 0.4200 1.3424 1.4968
H -2.4088 -0.4961 -1.8951
C -2.4617 -0.6124 -0.8157
H 2.0075 -1.6669 -0.0978
H -1.5306 1.8042 0.0400
H 0.8726 2.4531 0.2147
H -3.6963 -1.1113 0.8152
H 3.2977 1.7867 0.5698
C -0.7485 1.1211 -0.2957
H 3.7698 0.0908 0.4288
C -3.6112 -0.9876 -0.2569
C 2.9694 0.7614 0.7424

CC(=O)NCC(=O)c1cc2[nH]ncc2nn1, C9H9N5O2

Rotational constants (GHz): 2.042, 0.208, 0.189

25
CC(=O)NCC(=O)c1cc2[nH]ncc2nn1 C9H9N5O2
C 0.1060 0.1344 -1.5429
H -0.6079 -0.6701 -1.7316
O 1.8836 -0.1261 0.0234
C 2.1289 0.2736 -4.7287
H -3.8739 -0.1221 4.2432
H 2.1093 0.0460 -2.1493
N 1.1729 0.1438 -2.5017
H 3.0655 0.1714 -4.1853
H -0.4840 1.0526 -1.5779
H 0.0395 -0.4658 5.2297
C 0.2496 -0.2159 2.2718
H 2.0299 -0.5471 -5.4352
C 0.9197 0.2787 -3.8270
N -1.9946 -0.3226 5.1103
C -0.7253 -0.2399 3.2549
C 0.6873 -0.0291 -0.1641
H 2.1397 1.2011 -5.2960
C -0.2605 -0.0696 0.9918
O -0.2149 0.3965 -4.2562
N -0.7340 -0.3597 4.6010
N -1.5716 0.0434 0.6697
C -2.8108 -0.1783 4.0910
C -2.0755 -0.1176 2.8699
N -2.4928 0.0208 1.6047
H 1.3140 -0.2984 2.4345

C[P@@](CN)c1cccnc1, C7H11N2P

Rotational constants (GHz): 2.051, 0.770, 0.745

21
C[P@@](CN)c1cccnc1 C7H11N2P
H -2.3376 -0.1301 -1.0637
H 1.4726 0.6540 2.0123
C 0.3226 0.6813 0.1918
C -2.4944 0.5553 -0.2338
H -0.4481 0.8180 -1.8171
H -0.3656 -1.7255 1.9018
H -0.0081 -1.8793 -0.5060
H -3.4701 0.3559 0.2081
C 2.6909 1.1606 -1.0957
H 3.6344 1.0614 0.8321
C -1.1322 -1.4915 1.1535
N -0.9226 -2.1197 -0.1453
H -2.0864 -1.8324 1.5602
C 0.4315 0.8632 -1.1891
H -2.4927 1.5854 -0.5875
C 2.7051 0.9953 0.2851
P -1.2396 0.3570 1.0855
H 3.6091 1.3530 -1.6356
C 1.5032 0.7633 0.9352
H -0.9523 -3.1271 -0.0601
N 1.5802 1.1021 -1.8316

[SiH3]C1CC1 (silylcyclopropane), C3H8Si

Rotational constants (GHz): 14.132, 3.620, 3.391

12
[SiH3]C1CC1 C3H8Si
H -1.8121 1.1002 1.7002
H 1.8334 -1.0604 0.9365
H 1.5823 0.7160 0.6422
H -2.5973 0.6186 -0.5101
C 0.7846 -0.5914 -0.9579
H 1.0164 -1.5569 -1.3804
C 1.2721 -0.2954 0.4231
H -0.7013 2.0646 -0.2020
H -0.5520 -1.5214 0.5225
Si -1.3887 0.8572 0.3057
H 0.7653 0.2207 -1.6703
C -0.2027 -0.5520 0.1905

CS[C@@H]1C[C@@H]1/C=C/N(C)C, C8H15NS

Rotational constants (GHz): 1.967, 0.553, 0.484

25
CS[C@@H]1C[C@@H]1/C=C/N(C)C C8H15NS
C 0.5256 1.6919 -3.0078
H -0.4873 2.0541 -3.2259
H -2.5111 -0.2484 1.8873
H 0.0649 -1.4376 -1.9220
H 1.6253 -3.1528 1.6203
H -1.2620 -0.4434 -2.5499
H 2.0573 -1.8176 2.7015
C 1.4063 -2.1206 1.8843
H -0.0645 1.6358 1.7833
H 1.5696 -1.4801 1.0202
C -0.4590 -0.3164 2.7034
H 0.0486 0.0207 3.5977
H 0.9885 1.3747 -3.9405
C -0.4377 0.2576 0.1552
H -0.9343 -0.6655 -0.1112
C -1.7607 0.3578 2.3746
H -2.1401 1.0913 3.0696
H 0.1545 -0.7929 -3.5651
H 1.1049 2.5174 -2.5986
N 0.5260 0.5884 -2.0668
C -0.5365 0.6864 1.5625
C -0.1718 -0.5802 -2.5494
S -0.3240 -2.0526 2.3855
C 0.2708 0.9508 -0.7494
H 0.7468 1.8814 -0.4589

CS[C@@H]1C[C@H]1/C=C/N(C)C, C8H15NS

Rotational constants (GHz): 2.850, 0.422, 0.385

25
CS[C@@H]1C[C@H]1/C=C/N(C)C C8H15NS
H 1.3999 1.5330 0.9114
H 2.2482 3.2460 -1.2390
H -2.5579 -0.4831 -1.6381
C 1.3911 -0.2847 -0.3478
H -3.8841 -1.8715 1.3677
H -0.3791 -1.7362 1.0777
H -2.3215 -2.2252 2.1097
C -2.8789 -1.4891 1.5342
C -0.8501 -1.1119 0.3273
H -0.5397 0.3126 -1.1967
H 1.5055 -0.7576 1.8268
C -0.0874 -0.3199 -0.4429
H -2.8371 0.6682 -0.3179
C 2.9410 2.4802 -1.5808
H 3.0417 -1.0838 0.8981
H 2.4450 1.8242 -2.2934
C -2.9368 -0.3827 -0.6228
N -2.2241 -1.2773 0.2579
H -3.9914 -0.6493 -0.6202
H 1.9342 -0.5938 -1.2337
C 2.0629 0.8426 0.4055
C 2.0986 -0.5611 0.9464
H -2.9500 -0.5675 2.1259
H 3.7893 2.9594 -2.0640
S 3.5806 1.5285 -0.1913